# Conformers, computed (isolated molecules, atoms numbered as in the SMILES, hydrogens last, from a machine-learned potential, ±0.4 kJ/mol)

## Cc1ccc(/C=C/C(=O)CBr)cc1

| conformer | shape | ΔE (kJ/mol) |
| --- | --- | --- |
| 1 | C4-C5-C6-C7 176°; C6-C7-C8-O9 -1°; C7-C8-C10-Br11 60° | 0.00 |
| 2 | C4-C5-C6-C7 -5°; C6-C7-C8-O9 -179°; C7-C8-C10-Br11 74° | 1.46 |
| 3 | C4-C5-C6-C7 175°; C6-C7-C8-O9 -179°; C7-C8-C10-Br11 178° | 8.04 |

## CN[C@@H]1CN[C@@H](NCC(=O)OC)SC1

| conformer | shape | ΔE (kJ/mol) |
| --- | --- | --- |
| 1 | C1-N2-C3-C4 -167°; N5-C6-N7-C8 -52°; C6-N7-C8-C9 82°; N7-C8-C9-O10 22°; C8-C9-O11-C12 -177°; N2 on C3 equatorial; N7 on C6 equatorial | 0.00 |
| 2 | C1-N2-C3-C4 -74°; N5-C6-N7-C8 -171°; C6-N7-C8-C9 67°; N7-C8-C9-O10 10°; C8-C9-O11-C12 -178°; N2 on C3 equatorial; N7 on C6 equatorial | 3.38 |
| 3 | C1-N2-C3-C4 -165°; N5-C6-N7-C8 -170°; C6-N7-C8-C9 157°; N7-C8-C9-O10 -20°; C8-C9-O11-C12 177°; N2 on C3 equatorial; N7 on C6 equatorial | 5.29 |
| 4 | C1-N2-C3-C4 -68°; N5-C6-N7-C8 -172°; C6-N7-C8-C9 66°; N7-C8-C9-O10 11°; C8-C9-O11-C12 -178°; N2 on C3 equatorial; N7 on C6 equatorial | 5.46 |
| 5 | C1-N2-C3-C4 -166°; N5-C6-N7-C8 -63°; C6-N7-C8-C9 155°; N7-C8-C9-O10 -21°; C8-C9-O11-C12 177°; N2 on C3 equatorial; N7 on C6 equatorial | 6.67 |

## CN[C@@H]1CN[C@H](NCC(=O)OC)SC1

| conformer | shape | ΔE (kJ/mol) |
| --- | --- | --- |
| 1 | C1-N2-C3-C4 177°; N5-C6-N7-C8 169°; C6-N7-C8-C9 -158°; N7-C8-C9-O10 20°; C8-C9-O11-C12 -177°; N2 on C3 axial; N7 on C6 equatorial | 0.00 |
| 2 | C1-N2-C3-C4 -179°; N5-C6-N7-C8 -68°; C6-N7-C8-C9 -160°; N7-C8-C9-O10 19°; C8-C9-O11-C12 -176° | 6.25 |
| 3 | C1-N2-C3-C4 -53°; N5-C6-N7-C8 60°; C6-N7-C8-C9 90°; N7-C8-C9-O10 145°; C8-C9-O11-C12 -180°; N2 on C3 axial; N7 on C6 equatorial | 6.36 |
| 4 | C1-N2-C3-C4 -54°; N5-C6-N7-C8 168°; C6-N7-C8-C9 93°; N7-C8-C9-O10 23°; C8-C9-O11-C12 -178°; N2 on C3 axial; N7 on C6 equatorial | 6.48 |
| 5 | C1-N2-C3-C4 49°; N5-C6-N7-C8 51°; C6-N7-C8-C9 -81°; N7-C8-C9-O10 -22°; C8-C9-O11-C12 178°; N2 on C3 axial; N7 on C6 equatorial | 12.05 |

## CCO[C@@H]1C[C@@H]1OC(=O)c1cnc(OC2CC2)nn1

| conformer | shape | ΔE (kJ/mol) |
| --- | --- | --- |
| 1 | C1-C2-O3-C4 -173°; C2-O3-C4-C5 150°; C5-C6-O7-C8 86°; C6-O7-C8-O9 1°; O7-C8-C10-C11 177° | 0.00 |
| 2 | C1-C2-O3-C4 -177°; C2-O3-C4-C5 150°; C5-C6-O7-C8 86°; C6-O7-C8-O9 1°; O7-C8-C10-C11 178° | 0.04 |
| 3 | C1-C2-O3-C4 -175°; C2-O3-C4-C5 164°; C5-C6-O7-C8 -160°; C6-O7-C8-O9 -1°; O7-C8-C10-C11 -180° | 2.88 |
| 4 | C1-C2-O3-C4 -169°; C2-O3-C4-C5 172°; C5-C6-O7-C8 -149°; C6-O7-C8-O9 -7°; O7-C8-C10-C11 -4° | 5.75 |
| 5 | C1-C2-O3-C4 -178°; C2-O3-C4-C5 153°; C5-C6-O7-C8 87°; C6-O7-C8-O9 4°; O7-C8-C10-C11 10° | 5.89 |

## COC(=O)c1cncc(OC)c1

| conformer | shape | ΔE (kJ/mol) |
| --- | --- | --- |
| 1 | C1-O2-C3-O4 0°; O2-C3-C5-C6 0°; C8-C9-O10-C11 180° | 0.00 |
| 2 | C1-O2-C3-O4 0°; O2-C3-C5-C6 180°; C8-C9-O10-C11 179° | 2.82 |
| 3 | C1-O2-C3-O4 0°; O2-C3-C5-C6 -1°; C8-C9-O10-C11 -1° | 3.23 |
| 4 | C1-O2-C3-O4 0°; O2-C3-C5-C6 180°; C8-C9-O10-C11 0° | 4.06 |

## CC(C)(CC(F)F)c1c(N)cc([N+](=O)[O-])nc1Br

| conformer | shape | ΔE (kJ/mol) |
| --- | --- | --- |
| 1 | C1-C2-C4-C5 -158°; C2-C4-C5-F6 -171°; C1-C2-C8-C9 -124°; C8-C9-N10-H28 -165°; C11-C12-N13-O14 177° | 0.00 |
| 2 | C1-C2-C4-C5 168°; C2-C4-C5-F6 -68°; C1-C2-C8-C9 129°; C8-C9-N10-H28 33°; C11-C12-N13-O14 -175° | 6.69 |
| 3 | C1-C2-C4-C5 88°; C2-C4-C5-F6 74°; C1-C2-C8-C9 174°; C8-C9-N10-H28 170°; C11-C12-N13-O14 -178° | 9.35 |
| 4 | C1-C2-C4-C5 93°; C2-C4-C5-F6 -64°; C1-C2-C8-C9 -3°; C8-C9-N10-H28 25°; C11-C12-N13-O14 2° | 10.52 |